Geometry and vibrations, calculated (isolated molecules, Å, at the energy minimum):

**CC#CCC(=O)OC(=O)COC(C)=O, C9H10O5**

24
C9H10O5
C 0.74 -2.10 -2.30
C 1.18 -0.75 -1.94
C 1.53 0.36 -1.64
C 1.89 1.71 -1.23
C 0.90 2.33 -0.27
O 0.54 3.47 -0.29
O 0.30 1.48 0.66
C 1.07 0.58 1.34
O 2.26 0.61 1.40
C 0.24 -0.46 2.06
O -1.14 -0.17 2.08
C -1.84 -0.60 1.00
C -3.26 -0.12 1.07
O -1.36 -1.26 0.12
H 1.52 -2.82 -2.09
H -0.15 -2.35 -1.73
H 0.51 -2.15 -3.36
H 1.94 2.39 -2.08
H 2.86 1.71 -0.73
H 0.58 -0.49 3.09
H 0.44 -1.42 1.58
H -3.84 -0.59 0.29
H -3.26 0.96 0.93
H -3.68 -0.33 2.05

Harmonic vibrations (cm^-1): 24, 44, 54, 63, 68, 73, 87, 96, 122, 170, 206, 252, 284, 307, 361, 372, 393, 458, 491, 540, 548, 596, 634, 666, 690, 803, 817, 860, 927, 982, 1010, 1056, 1059, 1063, 1073, 1110, 1141, 1178, 1243, 1265, 1287, 1321, 1339, 1390, 1414, 1417, 1455, 1462, 1481, 1487, 1491, 1498, 1811, 1820, 1860, 2329, 3052, 3067, 3070, 3089, 3124, 3125, 3137, 3144, 3159, 3185
Zero-point energy: 113.2 kcal/mol
Entropy at 298.15 K (vibrations below 60 cm^-1 counted as 60): 534.9 J/(mol K)
Rotational constants (GHz): 0.776, 0.584, 0.459

**C=CCC/C=C/C(=C)C, C9H14**

23
C9H14
C -2.25 -2.41 2.84
C -1.98 -2.41 1.53
C -0.79 -1.74 0.92
C -1.20 -0.62 -0.04
C -0.02 0.03 -0.69
C 0.32 1.31 -0.52
C 1.48 1.97 -1.12
C 1.71 3.27 -0.87
C 2.38 1.17 -2.01
H -3.13 -2.90 3.23
H -1.59 -1.93 3.55
H -2.66 -2.90 0.85
H -0.20 -2.47 0.36
H -0.15 -1.33 1.70
H -1.78 0.13 0.51
H -1.86 -1.03 -0.80
H 0.60 -0.61 -1.32
H -0.31 1.94 0.12
H 1.05 3.84 -0.23
H 2.55 3.79 -1.30
H 1.83 0.77 -2.86
H 2.81 0.33 -1.47
H 3.19 1.79 -2.38

Harmonic vibrations (cm^-1): 43, 57, 81, 108, 175, 200, 216, 249, 314, 390, 432, 457, 510, 558, 655, 709, 778, 850, 856, 906, 935, 951, 964, 992, 1005, 1021, 1033, 1055, 1068, 1088, 1150, 1224, 1269, 1304, 1324, 1324, 1333, 1355, 1375, 1415, 1450, 1458, 1485, 1489, 1500, 1505, 1663, 1694, 1705, 3019, 3025, 3035, 3068, 3087, 3097, 3132, 3136, 3137, 3146, 3146, 3148, 3235, 3236
Zero-point energy: 127.7 kcal/mol
Entropy at 298.15 K (vibrations below 60 cm^-1 counted as 60): 428.3 J/(mol K)
Rotational constants (GHz): 4.859, 0.523, 0.499

**C=CCC/C=C\C(=C)C, C9H14**

23
C9H14
C 1.37 -1.52 2.36
C 1.53 -0.73 1.30
C 1.63 0.76 1.37
C 0.53 1.48 0.58
C 0.65 1.23 -0.89
C -0.11 0.53 -1.74
C -1.34 -0.25 -1.53
C -1.89 -0.86 -2.60
C -1.99 -0.38 -0.18
H 1.29 -2.59 2.25
H 1.32 -1.12 3.36
H 1.57 -1.17 0.31
H 2.60 1.08 0.97
H 1.60 1.08 2.42
H -0.44 1.17 0.97
H 0.62 2.55 0.76
H 1.53 1.69 -1.33
H 0.23 0.51 -2.77
H -1.44 -0.78 -3.58
H -2.79 -1.45 -2.51
H -2.33 0.59 0.19
H -1.29 -0.79 0.55
H -2.85 -1.04 -0.25

Harmonic vibrations (cm^-1): 36, 60, 82, 114, 197, 258, 298, 303, 330, 376, 436, 452, 557, 646, 674, 716, 784, 803, 854, 872, 908, 935, 956, 996, 1008, 1025, 1033, 1043, 1070, 1080, 1141, 1202, 1264, 1292, 1320, 1344, 1352, 1361, 1407, 1437, 1459, 1468, 1488, 1495, 1501, 1519, 1650, 1692, 1696, 3021, 3037, 3041, 3077, 3106, 3119, 3126, 3138, 3144, 3147, 3152, 3157, 3232, 3236
Zero-point energy: 128.3 kcal/mol
Entropy at 298.15 K (vibrations below 60 cm^-1 counted as 60): 418.7 J/(mol K)
Rotational constants (GHz): 2.434, 0.932, 0.788